Computed conformers (isolated molecules, atoms numbered as in the SMILES, hydrogens last, from a machine-learned potential, ±0.4 kJ/mol)

CO[C@@](O)(Cc1ccc(C)cc1)C1CCC1:

conformer: shape | ΔE (kJ/mol)
1: C1-O2-C3-O4 60°; O2-C3-O4-H20 69°; O2-C3-C5-C6 -69°; C3-C5-C6-C7 81°; O2-C3-C13-C14 -175° | 0.00
2: C1-O2-C3-O4 -62°; O2-C3-O4-H20 -68°; O2-C3-C5-C6 167°; C3-C5-C6-C7 73°; O2-C3-C13-C14 52° | 2.32
3: C1-O2-C3-O4 68°; O2-C3-O4-H20 59°; O2-C3-C5-C6 71°; C3-C5-C6-C7 111°; O2-C3-C13-C14 80° | 3.78
4: C1-O2-C3-O4 -56°; O2-C3-O4-H20 -66°; O2-C3-C5-C6 69°; C3-C5-C6-C7 109°; O2-C3-C13-C14 -44° | 3.91
5: C1-O2-C3-O4 60°; O2-C3-O4-H20 69°; O2-C3-C5-C6 -69°; C3-C5-C6-C7 82°; O2-C3-C13-C14 -61° | 4.54

CO[C@@](O)(Cc1ccc(Cl)cc1)C(C)=O:

1: C1-O2-C3-O4 55°; O2-C3-O4-H19 -116°; O2-C3-C5-C6 172°; C3-C5-C6-C7 68°; O2-C3-C13-C14 -58°; hydrogen bond O4-H···O15 1.94 Å | 0.00
2: C1-O2-C3-O4 56°; O2-C3-O4-H19 -125°; O2-C3-C5-C6 60°; C3-C5-C6-C7 -68°; O2-C3-C13-C14 -48°; hydrogen bond O4-H···O15 1.94 Å | 4.37
3: C1-O2-C3-O4 -58°; O2-C3-O4-H19 -100°; O2-C3-C5-C6 163°; C3-C5-C6-C7 66°; O2-C3-C13-C14 -60°; hydrogen bond O4-H···O15 1.96 Å | 4.44
4: C1-O2-C3-O4 51°; O2-C3-O4-H19 -113°; O2-C3-C5-C6 -67°; C3-C5-C6-C7 -88°; O2-C3-C13-C14 -59°; hydrogen bond O4-H···O15 1.95 Å | 4.51
5: C1-O2-C3-O4 -49°; O2-C3-O4-H19 -129°; O2-C3-C5-C6 61°; C3-C5-C6-C7 102°; O2-C3-C13-C14 -34°; hydrogen bond O4-H···O15 2.00 Å | 9.13

CO[C@@](O)(Cc1ccc(Cl)cc1)C(N)=O:

1: C1-O2-C3-O4 54°; O2-C3-O4-H19 -128°; O2-C3-C5-C6 60°; C3-C5-C6-C7 106°; O2-C3-C13-N14 -43°; hydrogen bond O4-H···O15 1.95 Å | 0.00
2: C1-O2-C3-O4 64°; O2-C3-O4-H19 68°; O2-C3-C5-C6 -67°; C3-C5-C6-C7 82°; O2-C3-C13-N14 128° | 7.03
3: C1-O2-C3-O4 -55°; O2-C3-O4-H19 -115°; O2-C3-C5-C6 167°; C3-C5-C6-C7 79°; O2-C3-C13-N14 -50°; hydrogen bond O4-H···O15 1.97 Å | 7.28
4: C1-O2-C3-O4 -49°; O2-C3-O4-H19 -131°; O2-C3-C5-C6 59°; C3-C5-C6-C7 102°; O2-C3-C13-N14 -32°; hydrogen bond O4-H···O15 2.02 Å | 7.52
5: C1-O2-C3-O4 68°; O2-C3-O4-H19 56°; O2-C3-C5-C6 178°; C3-C5-C6-C7 -91°; O2-C3-C13-N14 124° | 9.90

CO[C@@](O)(Cc1ccc(Cl)cc1)N(C)C:

1: C1-O2-C3-O4 52°; O2-C3-O4-H19 -83°; O2-C3-C5-C6 -59°; C3-C5-C6-C7 95°; O2-C3-N13-C14 -176° | 0.00
2: C1-O2-C3-O4 53°; O2-C3-O4-H19 -85°; O2-C3-C5-C6 64°; C3-C5-C6-C7 -67°; O2-C3-N13-C14 -175° | 0.93
3: C1-O2-C3-O4 177°; O2-C3-O4-H19 -25°; O2-C3-C5-C6 -43°; C3-C5-C6-C7 111°; O2-C3-N13-C14 59° | 4.73
4: C1-O2-C3-O4 -54°; O2-C3-O4-H19 -71°; O2-C3-C5-C6 65°; C3-C5-C6-C7 -61°; O2-C3-N13-C14 -175° | 5.38
5: C1-O2-C3-O4 64°; O2-C3-O4-H19 52°; O2-C3-C5-C6 176°; C3-C5-C6-C7 66°; O2-C3-N13-C14 163° | 6.61

CO[C@@](O)(Cc1ccc(Cl)cc1)S(C)(=O)=O:

1: C1-O2-C3-O4 38°; O2-C3-O4-H20 -86°; O2-C3-C5-C6 56°; C3-C5-C6-C7 -75°; O2-C3-S13-C14 -32°; hydrogen bond O4-H···O16 2.07 Å | 0.00
2: C1-O2-C3-O4 -48°; O2-C3-O4-H20 -73°; O2-C3-C5-C6 54°; C3-C5-C6-C7 104°; O2-C3-S13-C14 -35°; hydrogen bond O4-H···O15 2.08 Å | 1.81
3: C1-O2-C3-O4 34°; O2-C3-O4-H20 -85°; O2-C3-C5-C6 -67°; C3-C5-C6-C7 93°; O2-C3-S13-C14 -31°; hydrogen bond O4-H···O15 2.08 Å | 7.67
4: C1-O2-C3-O4 -25°; O2-C3-O4-H20 -77°; O2-C3-C5-C6 -61°; C3-C5-C6-C7 97°; O2-C3-S13-C14 -32°; hydrogen bond O4-H···O16 2.06 Å | 10.21

CO[C@@](O)(Cc1ccc(Cl)cc1)c1ccncc1:

1: C1-O2-C3-O4 57°; O2-C3-O4-H22 67°; O2-C3-C5-C6 -67°; C3-C5-C6-C7 83°; O2-C3-C13-C14 138° | 0.00
2: C1-O2-C3-O4 58°; O2-C3-O4-H22 63°; O2-C3-C5-C6 65°; C3-C5-C6-C7 99°; O2-C3-C13-C14 147° | 3.75
3: C1-O2-C3-O4 58°; O2-C3-O4-H22 61°; O2-C3-C5-C6 178°; C3-C5-C6-C7 87°; O2-C3-C13-C14 142° | 4.90
4: C1-O2-C3-O4 -62°; O2-C3-O4-H22 -64°; O2-C3-C5-C6 171°; C3-C5-C6-C7 81°; O2-C3-C13-C14 152° | 6.93